**Vibrations, computed (gas phase, harmonic)**

**CN[C@@H]1C[C@]2(O)C[C@@H](Cl)[C@@]2(O)C1, C8H14ClNO2**

Vibrational wavenumbers, cm⁻¹: 91, 120, 154, 163, 220, 246, 258, 286, 343, 375, 395, 416, 434, 458, 482, 497, 552, 632, 687, 712, 753, 785, 808, 849, 883, 899, 934, 951, 966, 977, 1021, 1068, 1079, 1098, 1126, 1138, 1152, 1164, 1189, 1204, 1223, 1224, 1241, 1263, 1269, 1285, 1307, 1329, 1359, 1419, 1456, 1461, 1466, 1483, 1488, 1494, 1507, 1526, 2992, 3011, 3076, 3086, 3094, 3096, 3136, 3146, 3154, 3154, 3167, 3513, 3563, 3780
Zero-point energy: 582.2 kJ/mol
Entropy at 298.15 K (vibrations below 60 cm^-1 counted as 60): 429.0 J/(mol K)
Rotational constants (GHz): 1.831, 0.524, 0.507

**O=C(S)COC(F)(F)F, C3H3F3O2S**

Vibrational wavenumbers, cm⁻¹: 14, 49, 92, 152, 218, 360, 409, 439, 458, 471, 527, 599, 626, 672, 695, 890, 933, 1000, 1111, 1166, 1203, 1258, 1292, 1322, 1404, 1490, 1762, 2705, 3072, 3136
Zero-point energy: 176.6 kJ/mol
Entropy at 298.15 K (vibrations below 60 cm^-1 counted as 60): 398.7 J/(mol K)
Rotational constants (GHz): 2.693, 0.753, 0.658

**N#Cc1ccc([C@@H]2CC[C@@H](C(=O)O)C2=O)cc1, C13H11NO3**

Vibrational wavenumbers, cm⁻¹: 30, 35, 60, 88, 98, 137, 164, 217, 233, 243, 284, 340, 394, 408, 427, 445, 478, 518, 549, 555, 576, 614, 655, 675, 708, 741, 753, 765, 797, 844, 854, 877, 909, 928, 966, 977, 991, 1002, 1040, 1044, 1106, 1137, 1164, 1170, 1175, 1204, 1221, 1228, 1234, 1266, 1289, 1303, 1308, 1321, 1342, 1356, 1374, 1424, 1440, 1503, 1514, 1550, 1609, 1661, 1777, 1841, 2282, 2986, 3020, 3047, 3072, 3121, 3143, 3200, 3202, 3214, 3216, 3587
Zero-point energy: 568.4 kJ/mol
Entropy at 298.15 K (vibrations below 60 cm^-1 counted as 60): 503.6 J/(mol K)
Rotational constants (GHz): 1.520, 0.204, 0.185